Conformers of C=C[C@@H]1OCC[C@@H]1/C=C\N (computed, isolated molecules, atoms numbered as in the SMILES, hydrogens last, machine-learned potential, ±0.4 kJ/mol):

conformer: shape, ΔE (kJ/mol)
1: C1-C2-C3-O4 1°; C6-C7-C8-C9 147°; C8-C9-N10-H22 -19°, 0.0
2: C1-C2-C3-O4 -128°; C6-C7-C8-C9 156°; C8-C9-N10-H22 163°, 0.3
3: C1-C2-C3-O4 -1°; C6-C7-C8-C9 84°; C8-C9-N10-H22 -26°, 4.3
4: C1-C2-C3-O4 147°; C6-C7-C8-C9 -80°; C8-C9-N10-H22 -15°; hydrogen bond N10-H···O4 1.98 Å, 6.0
5: C1-C2-C3-O4 144°; C6-C7-C8-C9 98°; C8-C9-N10-H22 -158°, 10.5